**Conformers, computed (gas phase, atoms numbered as in the SMILES, hydrogens last, ±0.004 eV)**

C=CC/C=C/OCC(=C)C(C)(C)C

conformer	shape	relative energy (eV)
1	C1-C2-C3-C4 -118°; C2-C3-C4-C5 -117°; C4-C5-O6-C7 0°; C5-O6-C7-C8 -178°; O6-C7-C8-C9 -124°	0.000
2	C1-C2-C3-C4 -119°; C2-C3-C4-C5 -119°; C4-C5-O6-C7 -1°; C5-O6-C7-C8 179°; O6-C7-C8-C9 125°	0.001
3	C1-C2-C3-C4 118°; C2-C3-C4-C5 118°; C4-C5-O6-C7 -1°; C5-O6-C7-C8 -178°; O6-C7-C8-C9 11°	0.004
4	C1-C2-C3-C4 9°; C2-C3-C4-C5 -117°; C4-C5-O6-C7 -1°; C5-O6-C7-C8 178°; O6-C7-C8-C9 124°	0.007
5	C1-C2-C3-C4 118°; C2-C3-C4-C5 116°; C4-C5-O6-C7 5°; C5-O6-C7-C8 -81°; O6-C7-C8-C9 -13°	0.007

C=CC/C=C\OCC(=C)C(C)(C)C

conformer	shape	relative energy (eV)
1	C1-C2-C3-C4 7°; C2-C3-C4-C5 -107°; C4-C5-O6-C7 166°; C5-O6-C7-C8 -76°; O6-C7-C8-C9 -13°	0.000
2	C1-C2-C3-C4 -124°; C2-C3-C4-C5 121°; C4-C5-O6-C7 -168°; C5-O6-C7-C8 73°; O6-C7-C8-C9 -124°	0.007
3	C1-C2-C3-C4 117°; C2-C3-C4-C5 124°; C4-C5-O6-C7 -160°; C5-O6-C7-C8 69°; O6-C7-C8-C9 -106°	0.012
4	C1-C2-C3-C4 119°; C2-C3-C4-C5 113°; C4-C5-O6-C7 -172°; C5-O6-C7-C8 76°; O6-C7-C8-C9 13°	0.014
5	C1-C2-C3-C4 -119°; C2-C3-C4-C5 -115°; C4-C5-O6-C7 172°; C5-O6-C7-C8 -75°; O6-C7-C8-C9 -12°	0.014

C=CC/C=C\OCC(=C)C(C)=O

conformer	shape	relative energy (eV)
1	C1-C2-C3-C4 6°; C2-C3-C4-C5 -108°; C4-C5-O6-C7 162°; C5-O6-C7-C8 -81°; O6-C7-C8-C9 -5°	0.000
2	C1-C2-C3-C4 8°; C2-C3-C4-C5 -114°; C4-C5-O6-C7 -169°; C5-O6-C7-C8 81°; O6-C7-C8-C9 2°	0.032
3	C1-C2-C3-C4 7°; C2-C3-C4-C5 -108°; C4-C5-O6-C7 142°; C5-O6-C7-C8 -84°; O6-C7-C8-C9 -95°	0.078
4	C1-C2-C3-C4 117°; C2-C3-C4-C5 114°; C4-C5-O6-C7 -163°; C5-O6-C7-C8 172°; O6-C7-C8-C9 109°	0.123

C=CC/C=C/OCC(=C)C(F)(F)F

conformer	shape	relative energy (eV)
1	C1-C2-C3-C4 7°; C2-C3-C4-C5 -115°; C4-C5-O6-C7 3°; C5-O6-C7-C8 -79°; O6-C7-C8-C9 -10°	0.000
2	C1-C2-C3-C4 9°; C2-C3-C4-C5 -116°; C4-C5-O6-C7 0°; C5-O6-C7-C8 180°; O6-C7-C8-C9 0°	0.001
3	C1-C2-C3-C4 -119°; C2-C3-C4-C5 -117°; C4-C5-O6-C7 4°; C5-O6-C7-C8 -80°; O6-C7-C8-C9 -10°	0.013
4	C1-C2-C3-C4 -117°; C2-C3-C4-C5 12°; C4-C5-O6-C7 -2°; C5-O6-C7-C8 -179°; O6-C7-C8-C9 -1°	0.021
5	C1-C2-C3-C4 -121°; C2-C3-C4-C5 118°; C4-C5-O6-C7 -5°; C5-O6-C7-C8 80°; O6-C7-C8-C9 8°	0.034

C=CC/C=C/OCC(=C)CCO

conformer	shape	relative energy (eV)
1	C1-C2-C3-C4 9°; C2-C3-C4-C5 -117°; C4-C5-O6-C7 -2°; C5-O6-C7-C8 -177°; O6-C7-C8-C9 -103°	0.000
2	C1-C2-C3-C4 9°; C2-C3-C4-C5 -114°; C4-C5-O6-C7 0°; C5-O6-C7-C8 -179°; O6-C7-C8-C9 -4°	0.034
3	C1-C2-C3-C4 -9°; C2-C3-C4-C5 116°; C4-C5-O6-C7 3°; C5-O6-C7-C8 -81°; O6-C7-C8-C9 -10°	0.038
4	C1-C2-C3-C4 -120°; C2-C3-C4-C5 -121°; C4-C5-O6-C7 -174°; C5-O6-C7-C8 67°; O6-C7-C8-C9 -113°	0.040
5	C1-C2-C3-C4 -121°; C2-C3-C4-C5 120°; C4-C5-O6-C7 1°; C5-O6-C7-C8 -180°; O6-C7-C8-C9 -2°	0.058

C=CC/C=C/OCC(=C)F

conformer	shape	relative energy (eV)
1	C1-C2-C3-C4 -117°; C2-C3-C4-C5 -117°; C4-C5-O6-C7 0°; C5-O6-C7-C8 180°; O6-C7-C8-C9 0°	0.000
2	C1-C2-C3-C4 8°; C2-C3-C4-C5 -116°; C4-C5-O6-C7 0°; C5-O6-C7-C8 180°; O6-C7-C8-C9 0°	0.006
3	C1-C2-C3-C4 -117°; C2-C3-C4-C5 14°; C4-C5-O6-C7 -1°; C5-O6-C7-C8 -180°; O6-C7-C8-C9 -1°	0.026
4	C1-C2-C3-C4 -118°; C2-C3-C4-C5 -118°; C4-C5-O6-C7 -1°; C5-O6-C7-C8 -179°; O6-C7-C8-C9 -116°	0.028
5	C1-C2-C3-C4 -118°; C2-C3-C4-C5 -120°; C4-C5-O6-C7 6°; C5-O6-C7-C8 -82°; O6-C7-C8-C9 -6°	0.030